Computed conformers (isolated molecules, atoms numbered as in the SMILES, hydrogens last, machine-learned potential, ±0.1 kcal/mol)

O=[N+]([O-])[C@@H]1C[C@@H]2CCCCCC[C@H]2CN1:

conformer: shape | relative energy (kcal/mol)
- 1: O1-N2-C4-C5 166°; N2 on C4 equatorial; C7 on C6 equatorial; C12 on C13 equatorial | 0.00
- 2: O1-N2-C4-C5 -18°; N2 on C4 equatorial; C7 on C6 equatorial; C12 on C13 equatorial | 0.10
- 3: O1-N2-C4-C5 84°; N2 on C4 equatorial; C7 on C6 equatorial; C12 on C13 equatorial | 1.45
- 4: O1-N2-C4-C5 -15°; N2 on C4 equatorial; C7 on C6 equatorial; C12 on C13 equatorial | 1.53

O=[N+]([O-])[C@@H]1C[C@H]2CCCCCC[C@@H]2CN1:

- 1: O1-N2-C4-C5 -41°; N2 on C4 axial; C7 on C6 equatorial; C12 on C13 equatorial | 0.00
- 2: O1-N2-C4-C5 138°; N2 on C4 axial; C7 on C6 equatorial; C12 on C13 equatorial | 0.40
- 3: O1-N2-C4-C5 102°; N2 on C4 axial; C7 on C6 equatorial; C12 on C13 equatorial | 3.55

O=[N+]([O-])[C@@H]1C[C@H]2CCCCCC[C@H]2CN1:

- 1: O1-N2-C4-C5 85°; N2 on C4 equatorial; C7 on C6 axial; C12 on C13 equatorial | 0.00
- 2: O1-N2-C4-C5 83°; N2 on C4 equatorial; C7 on C6 axial; C12 on C13 equatorial | 2.15
- 3: O1-N2-C4-C5 -174° | 3.64
- 4: O1-N2-C4-C5 -75°; hydrogen bond N15-H···O3 2.07 Å | 3.88
- 5: O1-N2-C4-C5 -161° | 4.85

C[C@@]1(NOCCC[C@H]2CCOCN2)S[C@@]1(Br)S(C)(=O)=O:

- 1: C1-C2-N3-O4 65°; C2-N3-O4-C5 -135°; N3-O4-C5-C6 -63°; O4-C5-C6-C7 -59°; C5-C6-C7-C8 161°; C7 on C8 equatorial | 0.00
- 2: C1-C2-N3-O4 62°; C2-N3-O4-C5 -127°; N3-O4-C5-C6 178°; O4-C5-C6-C7 62°; C5-C6-C7-C8 173°; C7 on C8 equatorial | 0.26
- 3: C1-C2-N3-O4 54°; C2-N3-O4-C5 84°; N3-O4-C5-C6 -162°; O4-C5-C6-C7 -178°; C5-C6-C7-C8 -51°; C7 on C8 equatorial | 1.84
- 4: C1-C2-N3-O4 155°; C2-N3-O4-C5 147°; N3-O4-C5-C6 -174°; O4-C5-C6-C7 -179°; C5-C6-C7-C8 -178°; C7 on C8 equatorial | 3.28
- 5: C1-C2-N3-O4 154°; C2-N3-O4-C5 149°; N3-O4-C5-C6 177°; O4-C5-C6-C7 63°; C5-C6-C7-C8 175°; C7 on C8 equatorial | 3.31